## Conformers of CC(C)[C@H]1CC[C@@H](c2ccccc2)[C@@H](C#N)C1 (computed, gas phase, atoms numbered as in the SMILES, hydrogens last, ±0.4 kJ/mol)

conformer	shape	ΔE (kJ/mol)
1	C1-C2-C4-C5 -57°; C6-C7-C8-C9 51°	0.0
2	C1-C2-C4-C5 56°; C6-C7-C8-C9 -146°	2.7
3	C1-C2-C4-C5 84°; C6-C7-C8-C9 40°; C2 on C4 axial; C8 on C7 equatorial; C15 on C14 axial	3.5
4	C1-C2-C4-C5 177°; C6-C7-C8-C9 -123°	7.7
5	C1-C2-C4-C5 -53°; C6-C7-C8-C9 -122°	7.9